**Enthalpies of homolysis, computed (isolated molecules, 298.15 K, some bonds left out, from a machine-learned potential, ±0.02 eV)**

C=CN(C)COC

| bond | radicals formed | enthalpy of homolysis (eV) |
| --- | --- | --- |
| C-N | C=C[N]C + [CH2]OC | 3.108 |
| C-N | C=C[N]COC + [CH3] (methyl radical) | 3.119 |
| C-O | [CH2]N(C)C=C + C[O] (methoxy radical) | 3.508 |
| C-O | C=CN(C)C[O] + [CH3] (methyl radical) | 3.669 |
| C-H | [CH2]N(C=C)COC + [H] (hydrogen atom) | 4.044 |
| C-H | C=CN(C)[CH]OC + [H] (hydrogen atom) | 4.062 |
| C-H | [CH2]OCN(C)C=C + [H] (hydrogen atom) | 4.193 |
| C-N | [CH]=C (vinyl radical) + C[N]COC | 4.253 |
| C-H | C=[C]N(C)COC + [H] (hydrogen atom) | 4.665 |
| C-H | [CH]=CN(C)COC + [H] (hydrogen atom) | 4.903 |

C=CN(C)CS(C)(=O)=O

| bond | radicals formed | enthalpy of homolysis (eV) |
| --- | --- | --- |
| C-S | [CH2]N(C)C=C + C[S](=O)=O | 2.718 |
| C-S | C=CN(C)C[S](=O)=O + [CH3] (methyl radical) | 2.862 |
| C-N | C=C[N]CS(C)(=O)=O + [CH3] (methyl radical) | 3.027 |
| C-N | C=C[N]C + [CH2]S(C)(=O)=O | 3.176 |
| C-H | C=CN(C)[CH]S(C)(=O)=O + [H] (hydrogen atom) | 3.935 |
| C-H | [CH2]N(C=C)CS(C)(=O)=O + [H] (hydrogen atom) | 4.051 |
| C-N | [CH]=C (vinyl radical) + C[N]CS(C)(=O)=O | 4.187 |
| C-H | [CH2]S(=O)(=O)CN(C)C=C + [H] (hydrogen atom) | 4.531 |
| C-H | C=[C]N(C)CS(C)(=O)=O + [H] (hydrogen atom) | 4.647 |
| C-H | [CH]=CN(C)CS(C)(=O)=O + [H] (hydrogen atom) | 4.918 |

C=CN(C)CSC

| bond | radicals formed | enthalpy of homolysis (eV) |
| --- | --- | --- |
| C-N | C=C[N]C + [CH2]SC | 2.777 |
| C-S | [CH2]N(C)C=C + C[S] | 2.824 |
| C-N | C=C[N]CSC + [CH3] (methyl radical) | 3.069 |
| C-S | C=CN(C)C[S] + [CH3] (methyl radical) | 3.219 |
| C-H | C=CN(C)[CH]SC + [H] (hydrogen atom) | 3.862 |
| C-H | [CH2]SCN(C)C=C + [H] (hydrogen atom) | 4.094 |
| C-N | [CH]=C (vinyl radical) + C[N]CSC | 4.200 |
| C-H | C=[C]N(C)CSC + [H] (hydrogen atom) | 4.648 |
| C-H | [CH]=CN(C)CSC + [H] (hydrogen atom) | 4.947 |

C=CN(C)C[N+](=O)[O-]

| bond | radicals formed | enthalpy of homolysis (eV) |
| --- | --- | --- |
| C-N | [CH2]N(C)C=C + O=[N+][O-] | 2.323 |
| C-N | C=C[N]C + [CH2][N+](=O)[O-] | 3.136 |
| C-N | C=C[N]C[N+](=O)[O-] + [CH3] (methyl radical) | 3.200 |
| C-H | C=CN(C)[CH][N+](=O)[O-] + [H] (hydrogen atom) | 3.836 |
| C-H | [CH2]N(C=C)C[N+](=O)[O-] + [H] (hydrogen atom) | 4.131 |
| C-N | [CH]=C (vinyl radical) + C[N]C[N+](=O)[O-] | 4.340 |
| C-H | C=[C]N(C)C[N+](=O)[O-] + [H] (hydrogen atom) | 4.683 |
| C-H | [CH]=CN(C)C[N+](=O)[O-] + [H] (hydrogen atom) | 4.873 |

C=CN(C)C[SiH3]

| bond | radicals formed | enthalpy of homolysis (eV) |
| --- | --- | --- |
| C-N | C=C[N]C + [CH2][SiH3] | 2.744 |
| C-N | C=C[N]C[SiH3] + [CH3] (methyl radical) | 2.844 |
| C-Si | [CH2]N(C)C=C + [SiH3] | 3.140 |
| C-H | C=CN(C)[CH][SiH3] + [H] (hydrogen atom) | 3.589 |
| C-H | [CH2]N(C=C)C[SiH3] + [H] (hydrogen atom) | 3.903 |
| C-N | [CH]=C (vinyl radical) + C[N]C[SiH3] | 3.967 |
| Si-H | C=CN(C)C[SiH2] + [H] (hydrogen atom) | 3.975 |
| C-H | C=[C]N(C)C[SiH3] + [H] (hydrogen atom) | 4.600 |
| C-H | [CH]=CN(C)C[SiH3] + [H] (hydrogen atom) | 4.923 |

CC(C)C=CN(C)CS

| bond | radicals formed | enthalpy of homolysis (eV) |
| --- | --- | --- |
| C-N | C[N]C=CC(C)C + [CH2]S | 2.754 |
| C-S | [CH2]N(C)C=CC(C)C + [SH] (sulfanyl radical) | 2.900 |
| C-N | CC(C)C=C[N]CS + [CH3] (methyl radical) | 2.984 |
| C-C | [CH3] (methyl radical) + C[CH]C=CN(C)CS | 3.141 |
| C-H | C[C](C)C=CN(C)CS + [H] (hydrogen atom) | 3.549 |
| S-H | CC(C)C=CN(C)C[S] + [H] (hydrogen atom) | 3.791 |
| C-H | CC(C)C=CN(C)[CH]S + [H] (hydrogen atom) | 3.895 |
| C-H | [CH2]N(C=CC(C)C)CS + [H] (hydrogen atom) | 4.029 |
| C-N | [CH]=CC(C)C + C[N]CS | 4.172 |
| C-C | C[CH]C (isopropyl radical) + [CH]=CN(C)CS | 4.301 |
| C-H | [CH2]C(C)C=CN(C)CS + [H] (hydrogen atom) | 4.411 |
| C-H | CC(C)C=[C]N(C)CS + [H] (hydrogen atom) | 4.624 |
| C-H | CC(C)[C]=CN(C)CS + [H] (hydrogen atom) | 4.723 |